## Calculated bond lengths and angles (gas phase, atoms numbered as in the SMILES, hydrogens last)

### C=C(C)/C(CSC)=N\C

bond,length (Å)
C1=C2,1.333
C2-C3,1.502
C2-C4,1.496
C4-C5,1.504
C5-S6,1.812
S6-C7,1.800
C4=N8,1.275
N8-C9,1.453
C1-H10,1.082
C1-H11,1.080
C3-H12,1.091
C3-H13,1.088
C3-H14,1.092
C5-H15,1.089
C5-H16,1.090
C7-H17,1.087
C7-H18,1.088
C7-H19,1.087
C9-H20,1.090
C9-H21,1.089
C9-H22,1.092

angle,value (degrees)
C1-C2-C3,123.2
C1-C2-C4,121.9
C3-C2-C4,114.9
C2-C4-C5,116.4
C2-C4-N8,126.0
C5-C4-N8,117.6
C4-C5-S6,111.5
C5-S6-C7,99.0
C4-N8-C9,119.3

### C=C(C)/C(Cc1ccc(C)cc1)=N/C

bond,length (Å)
C1=C2,1.340
C2-C3,1.499
C2-C4,1.482
C4-C5,1.512
C5-C6,1.513
C6:C7,1.394
C7:C8,1.390
C8:C9,1.394
C9-C10,1.503
C9:C11,1.393
C11:C12,1.391
C4=N13,1.280
N13-C14,1.455
C12:C6,1.393
C1-H15,1.081
C1-H16,1.080
C3-H17,1.089
C3-H18,1.088
C3-H19,1.089
C5-H20,1.090
C5-H21,1.090
C7-H22,1.083
C8-H23,1.083
C10-H24,1.089
C10-H25,1.088
C10-H26,1.091
C11-H27,1.083
C12-H28,1.083
C14-H29,1.092
C14-H30,1.087
C14-H31,1.093

angle,value (degrees)
C1-C2-C3,121.6
C1-C2-C4,121.5
C3-C2-C4,117.0
C2-C4-C5,118.7
C2-C4-N13,116.7
C5-C4-N13,124.6
C4-C5-C6,113.5
C5-C6-C7,120.0
C5-C6-C12,121.8
C7-C6-C12,118.2
C6-C7-C8,121.0
C7-C8-C9,121.0
C8-C9-C10,121.0
C8-C9-C11,117.9